**Computed bond dissociation enthalpies of NC(=O)CC(O)CCc1ccccc1 (isolated molecules, 298.15 K, machine-learned potential, ±0.03 eV)**

bond	radicals formed	bond dissociation enthalpy (eV)
N-H	[NH]C(=O)CC(O)CCc1ccccc1 + hydrogen atom ([H])	4.918
C-H	NC(=O)CC(O)CCc1cc[c]cc1 + hydrogen atom ([H])	4.905
C-H	NC(=O)CC(O)CCc1c[c]ccc1 + hydrogen atom ([H])	4.884
C-H	NC(=O)CC(O)CCc1[c]cccc1 + hydrogen atom ([H])	4.876
O-H	NC(=O)CC([O])CCc1ccccc1 + hydrogen atom ([H])	4.667
C-C	[CH2]CC(O)CC(N)=O + phenyl radical ([c]1ccccc1)	4.478
C-N	amino radical ([NH2]) + O=[C]CC(O)CCc1ccccc1	4.348
C-H	NC(=O)CC(O)[CH]Cc1ccccc1 + hydrogen atom ([H])	4.307
C-O	NC(=O)C[CH]CCc1ccccc1 + hydroxyl radical ([OH])	4.250
C-H	NC(=O)[CH]C(O)CCc1ccccc1 + hydrogen atom ([H])	4.101
C-H	NC(=O)C[C](O)CCc1ccccc1 + hydrogen atom ([H])	4.069
C-C	N[C]=O + [CH2]C(O)CCc1ccccc1	3.942
C-H	NC(=O)CC(O)C[CH]c1ccccc1 + hydrogen atom ([H])	3.843
C-C	NC(=O)C[CH]O + [CH2]Cc1ccccc1	3.783
C-C	[CH2]C(N)=O + O[CH]CCc1ccccc1	3.759
C-C	[CH2]C(O)CC(N)=O + benzyl radical ([CH2]c1ccccc1)	3.438